**Bond dissociation enthalpies (calculated, gas phase, 298.15 K, ±2 kJ/mol)**

N#CCC(Cl)CCS:

bond: radicals formed, bond dissociation enthalpy (kJ/mol)
C-S: [CH2]CC(Cl)CC#N + [SH], 314.8
C-C: [CH2]C#N + SCC[CH]Cl, 337.7
C-C: [CH2]C(Cl)CC#N + [CH2]S, 353.2
C-Cl: N#CC[CH]CCS + [Cl], 357.8
S-H: N#CCC(Cl)CC[S] + [H], 365.3
C-C: N#CC[CH]Cl + [CH2]CS, 374.3
C-H: N#C[CH]C(Cl)CCS + [H], 392.6
C-H: N#CCC(Cl)C[CH]S + [H], 394.8
C-H: N#CC[C](Cl)CCS + [H], 409.7
C-H: N#CCC(Cl)[CH]CS + [H], 411.3
C-C: [C]#N + [CH2]C(Cl)CCS, 498.7

CC(C)CCCCO:

C-C: [CH2]CCC(C)C + [CH2]O, 360.6
C-C: C[CH]C + [CH2]CCCO, 365.0
C-C: [CH3] + C[CH]CCCCO, 368.2
C-C: [CH2]C(C)C + [CH2]CCO, 371.1
C-C: [CH2]CC(C)C + [CH2]CO, 372.0
C-O: [CH2]CCCC(C)C + [OH], 393.3
C-H: CC(C)CCC[CH]O + [H], 397.3
C-H: C[C](C)CCCCO + [H], 404.8
C-H: CC(C)C[CH]CCO + [H], 412.9
C-H: CC(C)[CH]CCCO + [H], 414.6
C-H: CC(C)CC[CH]CO + [H], 415.8
C-H: [CH2]C(C)CCCCO + [H], 425.4
O-H: CC(C)CCCC[O] + [H], 437.5

CC#CC(=O)C(=O)CC:

C-C: CC#C[C]=O + CC[C]=O, 298.9
C-C: [CH2]C(=O)C(=O)C#CC + [CH3], 349.2
C-C: CC#CC(=O)[C]=O + [CH2]C, 350.1
C-H: CC#CC(=O)C(=O)[CH]C + [H], 375.0
C-H: [CH2]C#CC(=O)C(=O)CC + [H], 376.4
C-H: [CH2]CC(=O)C(=O)C#CC + [H], 425.7
C-C: [C]#CC + CCC(=O)[C]=O, 479.5
C-C: [CH3] + [C]#CC(=O)C(=O)CC, 532.8

NCC(=O)NCC1CO1:

C-C: [CH2]N + O=[C]NCC1CO1, 345.5
C-H: N[CH]C(=O)NCC1CO1 + [H], 349.5
C-N: [NH2] + [CH2]C(=O)NCC1CO1, 351.1
C-C: [CH2]NC(=O)CN + [CH]1CO1, 375.7
C-H: NCC(=O)N[CH]C1CO1 + [H], 385.5
C-N: [NH]C(=O)CN + [CH2]C1CO1, 400.7
C-N: NC[C]=O + [NH]CC1CO1, 412.1
N-H: [NH]CC(=O)NCC1CO1 + [H], 417.7
C-H: NCC(=O)NC[C]1CO1 + [H], 432.0
C-H: NCC(=O)NCC1[CH]O1 + [H], 436.0
N-H: NCC(=O)[N]CC1CO1 + [H], 461.1